# Deprotonation enthalpies, computed (isolated molecules, 298.15 K, machine-learned potential, ±1.9 kJ/mol)

## NC1CCN(S)C(=O)C1

{"ion_formed": "NC1CCN([S-])C(=O)C1", "atom": "S", "deprotonation_enthalpy_kj_per_mol": 1431.2}
{"ion_formed": "[NH-]C1CCN(S)C(=O)C1", "atom": "N", "deprotonation_enthalpy_kj_per_mol": 1593.1}

## CC(CO)P(C)(C)=O

{"ion_formed": "CC(C[O-])P(C)(C)=O", "atom": "O", "deprotonation_enthalpy_kj_per_mol": 1519.6}

## CC(=O)OC1CC1=O

{"ion_formed": "CC(=O)OC1[CH-]C1=O", "atom": "C", "deprotonation_enthalpy_kj_per_mol": 1442.1}
{"ion_formed": "CC(=O)O[C-]1CC1=O", "atom": "C", "deprotonation_enthalpy_kj_per_mol": 1500.1}
{"ion_formed": "[CH2-]C(=O)OC1CC1=O", "atom": "C", "deprotonation_enthalpy_kj_per_mol": 1511.4}